**Reaction enthalpies from bond strengths, calculated (gas phase, 298.15 K, bond dissociation enthalpies in kcal/mol, machine-learned potential, ±0.5 kcal/mol)**

OCCCc1ccco1 + chlorine (ClCl) → OCCCc1cc(Cl)co1 + hydrogen chloride (Cl): ΔH -26.3 kcal/mol
  broken: C-H in OCCCc1ccco1 119.8, Cl-Cl in chlorine (ClCl) 57.8
  formed: C-Cl in OCCCc1cc(Cl)co1 100.9, H-Cl in hydrogen chloride (Cl) 103.0